Acidities, calculated (isolated molecules, 298.15 K, from a machine-learned potential, ±2 kJ/mol)

CSN1CCCCC1=O

| ion formed | atom | deprotonation enthalpy (kJ/mol) |
| --- | --- | --- |
| CSN1CCC[CH-]C1=O | C | 1546.4 |

N#CC1CCN(Br)C(=O)C1

| ion formed | atom | deprotonation enthalpy (kJ/mol) |
| --- | --- | --- |
| N#CC1[CH-]C(=O)N(Br)CC1 | C | 1477.0 |
| N#C[C-]1CCN(Br)C(=O)C1 | C | 1502.3 |

N#CC1CCN(C(=O)O)C(=O)C1

| ion formed | atom | deprotonation enthalpy (kJ/mol) |
| --- | --- | --- |
| N#CC1[CH-]C(=O)N(C(=O)O)CC1 | C | 1400.8 |
| N#CC1CCN(C(=O)[O-])C(=O)C1 | O | 1405.9 |
| N#C[C-]1CCN(C(=O)O)C(=O)C1 | C | 1480.9 |